# Computed tautomers (gas phase, 298.15 K, machine-learned potential, ±1.5 kJ/mol)

tautomer A: tautomer B, ΔH (A to B) (kJ/mol), ΔG (A to B) (kJ/mol), B at equilibrium (%)
- CC(C(=O)O)C1CC1: CC(=C(O)O)C1CC1, 96.9, 96.3, <1
- C=CC(=O)CC1CC1: C=CC(O)=CC1CC1, 25.7, 28.1, <1
- CNc1ncncn1: CN=c1nc[nH]cn1, 99.9, 98.5, <1
- CNc1ncncn1: CN=c1ncnc[nH]1, 71.3, 71.3, <1